## Electron affinities of radicals, computed (gas phase, 298.15 K, from a machine-learned potential, ±1.9 kJ/mol)

radical: anion; electron affinity (kJ/mol)
CC(C[NH])N(C)C: CC(C[NH-])N(C)C; 78
C=CC[C](N)C(C)=O: C=CC[C-](N)C(C)=O; 104
N#CC1CCN([O])C1: N#CC1CCN([O-])C1; 109
N#C[C]1CCN(O)C1: N#C[C-]1CCN(O)C1; 134
N#C[C]1C=CCCC1: N#C[C-]1C=CCCC1; 139
C=CCC([NH])C(C)=O: C=CCC([NH-])C(C)=O; 141
CN(C)[CH]C(=O)CBr: CN(C)[CH-]C(=O)CBr; 149
FC1C[N]1: FC1C[N-]1; 165
C=Cc1ccncc1[NH]: C=Cc1ccncc1[NH-]; 195
[CH2]C(=O)C(N)CC=C: C=CCC(N)C([CH2-])=O; 208
CN(C)CC(=O)[CH]Br: CN(C)CC(=O)[CH-]Br; 214
O=C1[CH]C(F)CCN1F: O=C1[CH-]C(F)CCN1F; 244
CB(C)[CH]S(C)(=O)=O: CB(C)[CH-]S(C)(=O)=O; 298